Reaction enthalpies from bond strengths, calculated (isolated molecules, 298.15 K, bond dissociation enthalpies in kJ/mol, from a machine-learned potential, ±2 kJ/mol)

Nc1nncnc1O + C → COc1ncnnc1N + [H][H]; broken O-H in Nc1nncnc1O 375.6, C-H in C 438.0; formed O-C in COc1ncnnc1N 283.2, H-H in [H][H] 435.4; ΔH 813.6 - 718.6 = 95.0 kJ/mol